Conformers, calculated (isolated molecules, atoms numbered as in the SMILES, hydrogens last, ±0.4 kJ/mol):

**CC(=O)c1onnc1[Si](C)(C)C**

conformer,shape,ΔE (kJ/mol)
1,C1-C2-C4-O5 0°; N7-C8-Si9-C10 119°,0.00
2,C1-C2-C4-O5 167°; N7-C8-Si9-C10 -123°,22.52

**CC(=O)c1sc([P@@](C)CCO)nc1C**

conformer,shape,ΔE (kJ/mol)
1,C1-C2-C4-S5 180°; S5-C6-P7-C8 27°; C6-P7-C9-C10 82°; P7-C9-C10-O11 -83°; C9-C10-O11-H25 52°; hydrogen bond O11-H···N12 1.90 Å,0.00
2,C1-C2-C4-S5 -1°; S5-C6-P7-C8 67°; C6-P7-C9-C10 -44°; P7-C9-C10-O11 96°; C9-C10-O11-H25 -59°; hydrogen bond O11-H···N12 1.88 Å,5.82
3,C1-C2-C4-S5 2°; S5-C6-P7-C8 132°; C6-P7-C9-C10 79°; P7-C9-C10-O11 64°; C9-C10-O11-H25 -56°,6.93
4,C1-C2-C4-S5 0°; S5-C6-P7-C8 130°; C6-P7-C9-C10 178°; P7-C9-C10-O11 -65°; C9-C10-O11-H25 53°,10.43
5,C1-C2-C4-S5 -1°; S5-C6-P7-C8 122°; C6-P7-C9-C10 73°; P7-C9-C10-O11 177°; C9-C10-O11-H25 175°,10.54

**CC(=O)c1scc(CCc2ncc(O)s2)c1CN/C=N/O**

conformer,shape,ΔE (kJ/mol)
1,C1-C2-C4-S5 8°; C6-C7-C8-C9 -95°; C7-C8-C9-C10 59°; C8-C9-C10-N11 64°; C12-C13-O14-H31 2°; hydrogen bond N18-H···O3 2.10 Å,0.00
2,C1-C2-C4-S5 8°; C6-C7-C8-C9 66°; C7-C8-C9-C10 173°; C8-C9-C10-N11 116°; C12-C13-O14-H31 -150°; hydrogen bond N18-H···O3 2.13 Å,1.29
3,C1-C2-C4-S5 9°; C6-C7-C8-C9 98°; C7-C8-C9-C10 177°; C8-C9-C10-N11 92°; C12-C13-O14-H31 0°; hydrogen bond N18-H···O3 2.16 Å,2.53
4,C1-C2-C4-S5 15°; C6-C7-C8-C9 -97°; C7-C8-C9-C10 56°; C8-C9-C10-N11 -107°; C12-C13-O14-H31 -3°; hydrogen bond N18-H···O3 2.17 Å,11.51

**CC(=O)c1scc(CCc2ncc(O)s2)c1CN/C=N\O**

conformer,shape,ΔE (kJ/mol)
1,C1-C2-C4-S5 -13°; C6-C7-C8-C9 85°; C7-C8-C9-C10 64°; C8-C9-C10-N11 81°; C12-C13-O14-H31 -3°,0.00
2,C1-C2-C4-S5 -3°; C6-C7-C8-C9 -37°; C7-C8-C9-C10 -62°; C8-C9-C10-N11 -42°; C12-C13-O14-H31 124°; hydrogen bond N18-H···O3 2.20 Å,0.52
3,C1-C2-C4-S5 12°; C6-C7-C8-C9 80°; C7-C8-C9-C10 175°; C8-C9-C10-N11 30°; C12-C13-O14-H31 -2°,4.38
4,C1-C2-C4-S5 13°; C6-C7-C8-C9 109°; C7-C8-C9-C10 -56°; C8-C9-C10-N11 -71°; C12-C13-O14-H31 -2°,10.15
5,C1-C2-C4-S5 2°; C6-C7-C8-C9 101°; C7-C8-C9-C10 -56°; C8-C9-C10-N11 107°; C12-C13-O14-H31 3°; hydrogen bond N18-H···O3 2.00 Å,11.89

**CC(=O)c1sccc1C(N)=O**

conformer,shape,ΔE (kJ/mol)
1,C1-C2-C4-S5 -2°; C7-C8-C9-N10 180°; C8-C9-N10-H17 1°; hydrogen bond N10-H···O3 1.76 Å,0.00
2,C1-C2-C4-S5 170°; C7-C8-C9-N10 -48°; C8-C9-N10-H17 -14°,15.18

**CC(=O)c1snc2c1CNCC2**

conformer,shape,ΔE (kJ/mol)
1,C1-C2-C4-S5 6°,0.00
2,C1-C2-C4-S5 -178°,7.64